Enthalpies of isomers (computed, gas phase, 298.15 K):

C6H11NO2S (±0.2 kcal/mol):

| isomer | ΔH relative to the lowest isomer listed (kcal/mol) |
| --- | --- |
| CN(C)[C@H]1C[C@H](S)OC1=O | 0.0 |
| CN(C)[C@H]1C[C@@H](S)OC1=O | 0.1 |

C6H12OS2 (±0.4 kcal/mol):

| isomer | ΔH relative to the lowest isomer listed (kcal/mol) |
| --- | --- |
| CC(C)CSC(=O)CS | 0.0 |
| CCCC(=O)SCSC | 2.4 |
| CCCC(=S)OCSC | 16.0 |
| C=CCCSC[S@](C)=O | 39.1 |

C16H12N2 (±0.3 kcal/mol):

| isomer | ΔH relative to the lowest isomer listed (kcal/mol) |
| --- | --- |
| C(=C\c1ccc2nnccc2c1)/c1ccccc1 | 0.0 |
| C(=C/c1ccc2nnccc2c1)/c1ccccc1 | 3.2 |

C8H11N (±0.19 kcal/mol):

| isomer | ΔH relative to the lowest isomer listed (kcal/mol) |
| --- | --- |
| C#CC[N@]1C[C@H]1C(=C)C | 0.0 |
| C#CC[N@]1C[C@@H]1C(=C)C | 2.1 |